Enthalpies of homolysis (computed, gas phase, 298.15 K, machine-learned potential, ±0.02 eV)

OB(O)C1COCN1:

bond: radicals formed | enthalpy of homolysis (eV)
- B-O: [OH] (hydroxyl radical) + O[B]C1COCN1 | 6.646
- C-B: O[B]O + [CH]1COCN1 | 4.314
- O-H: [O]B(O)C1COCN1 + [H] (hydrogen atom) | 4.857
- C-H: OB(O)[C]1COCN1 + [H] (hydrogen atom) | 3.724
- C-H: OB(O)C1[CH]OCN1 + [H] (hydrogen atom) | 4.100
- C-H: OB(O)C1CO[CH]N1 + [H] (hydrogen atom) | 4.084
- N-H: OB(O)C1COC[N]1 + [H] (hydrogen atom) | 3.982

NC(=O)CC1CC1:

- C-N: [NH2] (amino radical) + O=[C]CC1CC1 | 4.247
- C-C: N[C]=O + [CH2]C1CC1 | 3.632
- C-C: [CH2]C(N)=O + [CH]1CC1 | 4.102
- N-H: [NH]C(=O)CC1CC1 + [H] (hydrogen atom) | 4.837
- C-H: NC(=O)[CH]C1CC1 + [H] (hydrogen atom) | 3.924
- C-H: NC(=O)C[C]1CC1 + [H] (hydrogen atom) | 4.566
- C-H: NC(=O)CC1[CH]C1 + [H] (hydrogen atom) | 4.686

O=S(=O)(CF)NCCO:

- C-S: O=[S](=O)NCCO + [CH2]F | 3.052
- C-F: [CH2]S(=O)(=O)NCCO + [F] (fluorine atom) | 4.735
- N-S: O=[S](=O)CF + [NH]CCO | 3.302
- C-N: [NH]S(=O)(=O)CF + [CH2]CO | 4.068
- C-C: [CH2]NS(=O)(=O)CF + [CH2]O | 3.635
- C-O: [CH2]CNS(=O)(=O)CF + [OH] (hydroxyl radical) | 4.175
- C-H: O=S(=O)([CH]F)NCCO + [H] (hydrogen atom) | 4.376
- N-H: O=S(=O)(CF)[N]CCO + [H] (hydrogen atom) | 4.432
- C-H: O=S(=O)(CF)N[CH]CO + [H] (hydrogen atom) | 4.118
- C-H: O=S(=O)(CF)NC[CH]O + [H] (hydrogen atom) | 4.144
- O-H: [O]CCNS(=O)(=O)CF + [H] (hydrogen atom) | 4.595